Tautomers, computed (gas phase, 298.15 K, machine-learned potential, ±0.6 kcal/mol)

tautomer A,tautomer B,ΔH (A to B) (kcal/mol),ΔG (A to B) (kcal/mol)
COC(O)=CPCO,COC(=O)CPCO,-25.3,-24.3
NC(O)=C1CC(=O)N(C(F)(F)F)C1,NC(=O)C1CC(=O)N(C(F)(F)F)C1,-22.2,-22.2
NC(O)=C1C=C(O)N(C(F)(F)F)C1,NC(=O)C1CC(=O)N(C(F)(F)F)C1,-41.4,-41.5
NC(=O)C1C=C(O)N(C(F)(F)F)C1,NC(=O)C1CC(=O)N(C(F)(F)F)C1,-21.6,-22.1
N=C(O)C1C=C(O)N(C(F)(F)F)C1,NC(=O)C1CC(=O)N(C(F)(F)F)C1,-33.1,-33.8
CS(=O)C1=C(O)CCC1,CS(=O)C1CCCC1=O,-5.0,-5.1
CS(=O)C1CCC=C1O,CS(=O)C1CCCC1=O,-7.1,-7.4
OC=CN=C(O)c1cccc(C(F)(F)F)c1,O=CCNC(=O)c1cccc(C(F)(F)F)c1,-15.3,-15.8
O=CCN=C(O)c1cccc(C(F)(F)F)c1,O=CCNC(=O)c1cccc(C(F)(F)F)c1,-13.9,-14.6
O=C(NC=CO)c1cccc(C(F)(F)F)c1,O=CCNC(=O)c1cccc(C(F)(F)F)c1,-4.5,-5.5
O=NCn1cc(Cl)cn1,ON=Cn1cc(Cl)cn1,-18.2,-17.2
OC(O)=C1CCN=N1,O=C(O)C1CCN=N1,-15.1,-15.1
O=C(O)C1=NNCC1,O=C(O)C1CCN=N1,5.2,4.7
NC(=O)CC(O)=Nc1cccc(C=O)c1,NC(=O)CC(=O)Nc1cccc(C=O)c1,-12.5,-12.8
N=C(O)C=C(O)Nc1cccc(C=O)c1,NC(=O)CC(=O)Nc1cccc(C=O)c1,-25.3,-26.3
N=C(O)CC(O)=Nc1cccc(C=O)c1,NC(=O)CC(=O)Nc1cccc(C=O)c1,-26.0,-26.5
NC(=O)C=C(O)Nc1cccc(C=O)c1,NC(=O)CC(=O)Nc1cccc(C=O)c1,-9.5,-10.2